Vibrations (computed, gas phase, harmonic):

**O=S(=O)([C@@H]1CCCSNC1)[C@@H]1CCCCS1, C10H19NO2S3**

Vibrational wavenumbers, cm⁻¹: 25, 39, 58, 88, 97, 139, 178, 199, 213, 226, 236, 273, 280, 290, 308, 331, 343, 373, 418, 446, 475, 513, 529, 584, 605, 636, 655, 678, 708, 715, 763, 799, 821, 835, 846, 880, 922, 928, 949, 962, 978, 1013, 1029, 1045, 1066, 1084, 1107, 1110, 1142, 1147, 1157, 1176, 1188, 1218, 1232, 1233, 1246, 1268, 1276, 1296, 1306, 1322, 1329, 1344, 1348, 1366, 1373, 1375, 1382, 1396, 1410, 1453, 1467, 1481, 1484, 1489, 1497, 1503, 1503, 1509, 3030, 3034, 3036, 3038, 3043, 3050, 3057, 3075, 3075, 3077, 3087, 3087, 3093, 3099, 3102, 3112, 3118, 3132, 3555
Zero-point energy: 775.2 kJ/mol
Entropy at 298.15 K (vibrations below 60 cm^-1 counted as 60): 537.9 J/(mol K)
Rotational constants (GHz): 1.001, 0.206, 0.202

**O=S(=O)([C@@H]1CCCSNC1)[C@H]1CCCCS1, C10H19NO2S3**

Vibrational wavenumbers, cm⁻¹: 42, 45, 58, 90, 117, 155, 175, 199, 202, 213, 250, 279, 289, 313, 324, 348, 359, 374, 388, 425, 456, 473, 494, 539, 565, 585, 681, 690, 705, 766, 795, 814, 831, 841, 857, 862, 900, 932, 955, 977, 989, 992, 1046, 1071, 1077, 1084, 1101, 1105, 1130, 1135, 1152, 1189, 1194, 1215, 1221, 1246, 1257, 1278, 1290, 1303, 1307, 1331, 1334, 1346, 1356, 1364, 1377, 1383, 1392, 1394, 1404, 1448, 1452, 1470, 1483, 1483, 1487, 1491, 1499, 1517, 3014, 3024, 3028, 3028, 3033, 3043, 3045, 3059, 3059, 3068, 3075, 3080, 3082, 3088, 3106, 3110, 3113, 3113, 3571
Zero-point energy: 774.5 kJ/mol
Entropy at 298.15 K (vibrations below 60 cm^-1 counted as 60): 536.6 J/(mol K)
Rotational constants (GHz): 0.651, 0.259, 0.227

**CO[C@@H](O)c1c(C(F)(F)F)nsc1[P@@](C)CS(C)(=O)=O, C9H13F3NO4PS2**

Vibrational wavenumbers, cm⁻¹: 14, 32, 35, 61, 67, 87, 110, 117, 126, 147, 162, 178, 192, 202, 209, 216, 223, 243, 269, 294, 299, 320, 323, 360, 369, 376, 392, 441, 488, 505, 526, 540, 581, 621, 633, 642, 661, 681, 708, 734, 750, 780, 788, 803, 859, 891, 897, 930, 974, 978, 988, 1003, 1064, 1105, 1145, 1148, 1169, 1178, 1186, 1210, 1224, 1235, 1265, 1326, 1336, 1353, 1362, 1402, 1417, 1418, 1454, 1462, 1463, 1470, 1473, 1475, 1499, 1506, 1524, 1553, 3022, 3041, 3052, 3056, 3059, 3094, 3123, 3131, 3149, 3149, 3165, 3174, 3656
Zero-point energy: 610.8 kJ/mol
Entropy at 298.15 K (vibrations below 60 cm^-1 counted as 60): 640.0 J/(mol K)
Rotational constants (GHz): 0.402, 0.200, 0.180

**Fc1cccc(C[SiH3])c1, C7H9FSi**

Vibrational wavenumbers, cm⁻¹: 30, 92, 140, 233, 242, 293, 443, 456, 488, 511, 525, 582, 637, 699, 752, 761, 801, 852, 888, 903, 941, 961, 964, 967, 988, 1020, 1087, 1133, 1166, 1176, 1200, 1295, 1310, 1340, 1458, 1483, 1526, 1640, 1661, 2248, 2255, 2258, 3047, 3100, 3180, 3197, 3201, 3222
Zero-point energy: 355.0 kJ/mol
Entropy at 298.15 K (vibrations below 60 cm^-1 counted as 60): 390.8 J/(mol K)
Rotational constants (GHz): 2.609, 0.804, 0.675

**OCCC1=CCC[C@@H]1Cc1ccccc1, C14H18O**

Vibrational wavenumbers, cm⁻¹: 26, 36, 61, 74, 92, 118, 158, 212, 233, 276, 329, 350, 389, 406, 411, 467, 476, 553, 587, 625, 629, 656, 711, 755, 814, 828, 837, 857, 859, 886, 924, 929, 941, 947, 984, 987, 1004, 1018, 1020, 1050, 1057, 1067, 1098, 1102, 1118, 1152, 1173, 1191, 1199, 1214, 1219, 1227, 1237, 1251, 1280, 1311, 1322, 1335, 1350, 1353, 1362, 1366, 1374, 1388, 1434, 1480, 1485, 1489, 1494, 1506, 1525, 1533, 1632, 1654, 1691, 2980, 3001, 3022, 3028, 3037, 3040, 3076, 3083, 3092, 3103, 3113, 3164, 3170, 3182, 3185, 3194, 3206, 3792
Zero-point energy: 757.5 kJ/mol
Entropy at 298.15 K (vibrations below 60 cm^-1 counted as 60): 497.9 J/(mol K)
Rotational constants (GHz): 1.108, 0.321, 0.280

**C=C(CS[C@@H]1CCC[C@@H]2C[C@H](N(C)P(C)C)CS[C@H]21)n1cnnn1, C16H28N5PS2**

Vibrational wavenumbers, cm⁻¹: 13, 24, 29, 45, 59, 62, 81, 92, 115, 131, 136, 143, 168, 175, 182, 190, 210, 214, 222, 239, 243, 250, 284, 296, 312, 318, 346, 355, 359, 367, 407, 413, 448, 462, 474, 481, 502, 537, 574, 647, 655, 665, 709, 721, 725, 730, 749, 767, 775, 796, 828, 836, 854, 868, 871, 877, 880, 890, 903, 909, 935, 947, 963, 964, 979, 987, 1002, 1027, 1030, 1052, 1086, 1101, 1106, 1123, 1130, 1132, 1139, 1142, 1150, 1154, 1179, 1187, 1206, 1217, 1222, 1230, 1250, 1262, 1270, 1282, 1291, 1304, 1310, 1314, 1316, 1322, 1328, 1355, 1359, 1373, 1377, 1386, 1390, 1394, 1398, 1443, 1448, 1454, 1461, 1464, 1469, 1472, 1476, 1480, 1486, 1493, 1495, 1500, 1501, 1505, 1519, 1702, 2990, 2999, 3006, 3015, 3020, 3023, 3026, 3027, 3031, 3038, 3054, 3058, 3067, 3070, 3083, 3086, 3093, 3096, 3111, 3112, 3113, 3124, 3127, 3134, 3155, 3170, 3265, 3277
Zero-point energy: 1148.6 kJ/mol
Entropy at 298.15 K (vibrations below 60 cm^-1 counted as 60): 709.2 J/(mol K)
Rotational constants (GHz): 0.291, 0.150, 0.136